Bond lengths and angles of CS[C@H](C)c1nc(C(N)N)nc2nn[nH]c12, computed (isolated molecules, atoms numbered as in the SMILES, hydrogens last)

bond	length (Å)
C1-S2	1.802
S2-C3	1.812
C3-C4	1.528
C3-C5	1.502
C5:N6	1.320
N6:C7	1.362
C7-C8	1.512
C8-N9	1.464
C8-N10	1.445
C7:N11	1.320
N11:C12	1.340
C12:N13	1.374
N13:N14	1.294
N14:N15	1.349
N15:C16	1.355
C16:C5	1.402
C16:C12	1.393

angle	value (degrees)
C1-S2-C3	99.9
S2-C3-C4	108.0
S2-C3-C5	112.6
C4-C3-C5	110.4
C3-C5-N6	118.2
C3-C5-C16	124.4
N6-C5-C16	117.3
C5-N6-C7	119.7
N6-C7-C8	114.8
N6-C7-N11	127.1
C8-C7-N11	118.1
C7-C8-N9	112.2
C7-C8-N10	108.4
N9-C8-N10	112.4